Heats of reaction (calculated, isolated molecules, 298.15 K, ±0.03 eV)

reaction: type, heat of reaction (eV), Gibbs energy of reaction (eV)
SC1OCC1Cl + Cl (hydrogen chloride) -> SC1CCO1 + ClCl (chlorine): reverse of the chlorination of a saturated carbon, 1.267, 1.239
SC1(Cl)CCO1 + Cl (hydrogen chloride) -> SC1CCO1 + ClCl (chlorine): reverse of the chlorination of a saturated carbon, 1.333, 1.308
[SiH3]C1OCC1Cl + Cl (hydrogen chloride) -> [SiH3]C1CCO1 + ClCl (chlorine): reverse of the chlorination of a saturated carbon, 1.302, 1.278
[SiH3]C1(Cl)CCO1 + Cl (hydrogen chloride) -> [SiH3]C1CCO1 + ClCl (chlorine): reverse of the chlorination of a saturated carbon, 1.517, 1.485
O=[N+]([O-])c1ccccc1OC1CCO1 + O (water) -> c1ccc(OC2CCO2)cc1 + O[N+](=O)[O-] (nitric acid): reverse of the nitration of the aromatic ring with nitric acid, 1.101, 1.039
Clc1ccc(OC2CCO2)cc1 + Cl (hydrogen chloride) -> c1ccc(OC2CCO2)cc1 + ClCl (chlorine): reverse of the chlorination of the aromatic ring, 1.263, 1.244
O=[N+]([O-])c1cccc(OC2CCO2)c1 + O (water) -> c1ccc(OC2CCO2)cc1 + O[N+](=O)[O-] (nitric acid): reverse of the nitration of the aromatic ring with nitric acid, 1.325, 1.264
ClC1COC1Oc1ccccc1 + Cl (hydrogen chloride) -> c1ccc(OC2CCO2)cc1 + ClCl (chlorine): reverse of the chlorination of a saturated carbon, 1.233, 1.208
Clc1ccc(C2CCO2)o1 + Cl (hydrogen chloride) -> c1coc(C2CCO2)c1 + ClCl (chlorine): reverse of the chlorination of the aromatic ring, 1.154, 1.136
O=[N+]([O-])c1coc(C2CCO2)c1 + O (water) -> c1coc(C2CCO2)c1 + O[N+](=O)[O-] (nitric acid): reverse of the nitration of the aromatic ring with nitric acid, 1.178, 1.119
ClC1COC1c1ccco1 + Cl (hydrogen chloride) -> c1coc(C2CCO2)c1 + ClCl (chlorine): reverse of the chlorination of a saturated carbon, 1.296, 1.266
Clc1coc(C2CCO2)c1 + Cl (hydrogen chloride) -> c1coc(C2CCO2)c1 + ClCl (chlorine): reverse of the chlorination of the aromatic ring, 1.125, 1.103
C#CC1C(Cl)C1C=C + Cl (hydrogen chloride) -> C#CC1CC1C=C + ClCl (chlorine): reverse of the chlorination of a saturated carbon, 1.130, 1.122
C#CC1CC1C(Br)CBr -> C#CC1CC1C=C + BrBr (bromine): reverse of the addition of bromine to the C=C bond, 1.251, 0.768
C#CC1CC1C(C)O -> C#CC1CC1C=C + O (water): reverse of the addition of water to the C=C bond, 0.523, 0.005
C#CC1CC1C(C)Cl -> C#CC1CC1C=C + Cl (hydrogen chloride): reverse of the addition of hydrogen chloride to the C=C bond, 0.742, 0.286
C#CC=CC1CC1Cc1ccc(Cl)cc1 + Cl (hydrogen chloride) -> C#CC=CC1CC1Cc1ccccc1 + ClCl (chlorine): reverse of the chlorination of the aromatic ring, 1.201, 1.178
C#CC1CC=CCC1C1CC1Cc1ccccc1 -> C#CC=CC1CC1Cc1ccccc1 + C=CC=C (1,3-butadiene): reverse of the Diels-Alder reaction with 1,3-butadiene, 1.555, 0.907
C#CC(Br)C(Br)C1CC1Cc1ccccc1 -> C#CC=CC1CC1Cc1ccccc1 + BrBr (bromine): reverse of the addition of bromine to the C=C bond, 0.937, 0.438
C#CC (propyne) + C=CC1CC1Cc1ccccc1 -> C#CC=CC1CC1Cc1ccccc1 + C (methane): reverse of the exchange of groups with methane, -0.318, -0.237
C#CC(Br)CC1CC1OC -> C#CC=CC1CC1OC + Br (hydrogen bromide): reverse of the addition of hydrogen bromide to the C=C bond, 0.462, 0.001
C#CC(O)CC1CC1OC -> C#CC=CC1CC1OC + O (water): reverse of the addition of water to the C=C bond, 0.211, -0.295
C#CC1CC=CCC1C1CC1OC -> C#CC=CC1CC1OC + C=CC=C (1,3-butadiene): reverse of the Diels-Alder reaction with 1,3-butadiene, 1.569, 0.930
C#CC=CC1CC1OCCl + Cl (hydrogen chloride) -> C#CC=CC1CC1OC + ClCl (chlorine): reverse of the chlorination of a saturated carbon, 1.379, 1.349
C#CC(Cl)CC1CC1c1ccc(OC)cc1 -> C#CC=CC1CC1c1ccc(OC)cc1 + Cl (hydrogen chloride): reverse of the addition of hydrogen chloride to the C=C bond, 0.363, -0.115
C#CCCC1CC1c1ccc(OC)cc1 -> C#CC=CC1CC1c1ccc(OC)cc1 + [H][H] (hydrogen): reverse of the hydrogenation of the C=C bond, 1.101, 0.719
C#CC=C (vinylacetylene) + COc1ccc(C2CC2C)cc1 -> C#CC=CC1CC1c1ccc(OC)cc1 + C (methane): reverse of the exchange of groups with methane, -0.307, -0.215
C#CCC(Br)C1CC1c1ccc(OC)cc1 -> C#CC=CC1CC1c1ccc(OC)cc1 + Br (hydrogen bromide): reverse of the addition of hydrogen bromide to the C=C bond, 0.610, 0.131
C#CCC1CC1C=C + CC (ethane) -> C#CCC1CC1C=CC + C (methane): reverse of the exchange of groups with methane, -0.217, -0.188
C#CCC1CC1C(O)CC -> C#CCC1CC1C=CC + O (water): reverse of the addition of water to the C=C bond, 0.457, -0.039
C#CCC1CC1CCC -> C#CCC1CC1C=CC + [H][H] (hydrogen): reverse of the hydrogenation of the C=C bond, 1.215, 0.842
C#CCC1CC1CC(C)Cl -> C#CCC1CC1C=CC + Cl (hydrogen chloride): reverse of the addition of hydrogen chloride to the C=C bond, 0.703, 0.222
C#CCCCCC=CNC(C)=O -> C#CCC1CC1C=CNC(C)=O + [H][H] (hydrogen): reverse of the opening of the three-membered ring with hydrogen, 1.349, 1.035
C#CC (propyne) + CC(=O)NC=CC1CC1C -> C#CCC1CC1C=CNC(C)=O + C (methane): reverse of the exchange of groups with methane, -0.196, -0.105
C#CCC1CC1CC(O)NC(C)=O -> C#CCC1CC1C=CNC(C)=O + O (water): reverse of the addition of water to the C=C bond, 0.372, -0.108
C#CCC1CC1CC(Br)NC(C)=O -> C#CCC1CC1C=CNC(C)=O + Br (hydrogen bromide): reverse of the addition of hydrogen bromide to the C=C bond, 0.675, 0.191
C#CCC1(Cl)CC1C=CO + Cl (hydrogen chloride) -> C#CCC1CC1C=CO + ClCl (chlorine): reverse of the chlorination of a saturated carbon, 1.216, 1.182
C#CCC1CC1CC(O)O -> C#CCC1CC1C=CO + O (water): reverse of the addition of water to the C=C bond, 0.557, 0.090
C#CCC1CC1C1CC=CCC1O -> C#CCC1CC1C=CO + C=CC=C (1,3-butadiene): reverse of the Diels-Alder reaction with 1,3-butadiene, 1.564, 0.932
C=CCC1CC1C=CO -> C#CCC1CC1C=CO + [H][H] (hydrogen): reverse of the hydrogenation of the C#C bond to C=C, 1.673, 1.287
C#CCCCCC=CS(C)(=O)=O -> C#CCC1CC1C=CS(C)(=O)=O + [H][H] (hydrogen): reverse of the opening of the three-membered ring with hydrogen, 1.478, 1.125
C#CCC1CC1C(Br)C(Br)S(C)(=O)=O -> C#CCC1CC1C=CS(C)(=O)=O + BrBr (bromine): reverse of the addition of bromine to the C=C bond, 1.002, 0.489
C#CCC1CC1CC(Cl)S(C)(=O)=O -> C#CCC1CC1C=CS(C)(=O)=O + Cl (hydrogen chloride): reverse of the addition of hydrogen chloride to the C=C bond, 0.539, 0.068
C#CCC1CC1C1CC=CCC1S(C)(=O)=O -> C#CCC1CC1C=CS(C)(=O)=O + C=CC=C (1,3-butadiene): reverse of the Diels-Alder reaction with 1,3-butadiene, 1.828, 1.148